## Bonds broken and formed, computed (gas phase, 298.15 K, bond dissociation enthalpies in kJ/mol, from a machine-learned potential, ±3 kJ/mol)

c1ccc(Cc2cccc(C3CC3)c2)cc1 + bromine (BrBr) → hydrogen bromide (Br) + Brc1cc(Cc2ccccc2)cc(C2CC2)c1; broken H-C in c1ccc(Cc2cccc(C3CC3)c2)cc1 470, Br-Br in bromine (BrBr) 192; formed H-Br in hydrogen bromide (Br) 365, C-Br in Brc1cc(Cc2ccccc2)cc(C2CC2)c1 344; ΔH 662 - 709 = -47 kJ/mol